Enthalpies of homolysis, computed (isolated molecules, 298.15 K, some bonds left out, from a machine-learned potential, ±1.8 kJ/mol)

O=C1CCC1F

bond	radicals formed	enthalpy of homolysis (kJ/mol)
C-F	O=C1[CH]CC1 + fluorine atom, [F]	433
C-H	O=C1C[CH]C1F + hydrogen atom, [H]	426
C-H	O=C1[CH]CC1F + hydrogen atom, [H]	393
C-H	O=C1CC[C]1F + hydrogen atom, [H]	371

O=C1CCC1O

bond	radicals formed	enthalpy of homolysis (kJ/mol)
C-H	O=C1C[CH]C1O + hydrogen atom, [H]	429
C-H	O=C1[CH]CC1O + hydrogen atom, [H]	394
C-O	O=C1[CH]CC1 + hydroxyl radical, [OH]	368
C-H	O=C1CC[C]1O + hydrogen atom, [H]	338

O=C1CCC1[SiH3]

bond	radicals formed	enthalpy of homolysis (kJ/mol)
C-H	O=C1C[CH]C1[SiH3] + hydrogen atom, [H]	419
C-H	O=C1[CH]CC1[SiH3] + hydrogen atom, [H]	394
C-H	O=C1CC[C]1[SiH3] + hydrogen atom, [H]	386
Si-H	O=C1CCC1[SiH2] + hydrogen atom, [H]	384
C-Si	O=C1[CH]CC1 + [SiH3]	337

O=CC1CCC1=O

bond	radicals formed	enthalpy of homolysis (kJ/mol)
C-H	O=CC1[CH]CC1=O + hydrogen atom, [H]	428
C-H	O=CC1C[CH]C1=O + hydrogen atom, [H]	391
C-H	O=[C]C1CCC1=O + hydrogen atom, [H]	378
C-H	O=C[C]1CCC1=O + hydrogen atom, [H]	373
C-C	formyl radical, [CH]=O + O=C1[CH]CC1	321

CC(C)C1CCCC1=O

bond	radicals formed	enthalpy of homolysis (kJ/mol)
C-H	[CH2]C(C)C1CCCC1=O + hydrogen atom, [H]	425
C-H	CC(C)C1C[CH]CC1=O + hydrogen atom, [H]	412
C-H	CC(C)C1[CH]CCC1=O + hydrogen atom, [H]	412
C-H	C[C](C)C1CCCC1=O + hydrogen atom, [H]	404
C-H	CC(C)C1CC[CH]C1=O + hydrogen atom, [H]	383
C-H	CC(C)[C]1CCCC1=O + hydrogen atom, [H]	367
C-C	methyl radical, [CH3] + C[CH]C1CCCC1=O	365
C-C	isopropyl radical, C[CH]C + O=C1[CH]CCC1	332

CC1CCC(O)C1=O

bond	radicals formed	enthalpy of homolysis (kJ/mol)
O-H	CC1CCC([O])C1=O + hydrogen atom, [H]	437
C-H	[CH2]C1CCC(O)C1=O + hydrogen atom, [H]	425
C-H	CC1C[CH]C(O)C1=O + hydrogen atom, [H]	422
C-H	CC1[CH]CC(O)C1=O + hydrogen atom, [H]	412
C-O	CC1CC[CH]C1=O + hydroxyl radical, [OH]	364
C-H	C[C]1CCC(O)C1=O + hydrogen atom, [H]	361
C-C	methyl radical, [CH3] + O=C1[CH]CCC1O	340
C-H	CC1CC[C](O)C1=O + hydrogen atom, [H]	328